Calculated conformers (gas phase, atoms numbered as in the SMILES, hydrogens last, ±0.1 kcal/mol)

NC(=O)[C@@]12CCOC[C@@H]1C[C@@H](SCc1nsnc1Cl)CC2:

conformer: shape | ΔE (kcal/mol)
- 1: H22-N1-C2-O3 169°; N1-C2-C4-C5 73°; C10-C11-S12-C13 -141°; C11-S12-C13-C14 -57°; S12-C13-C14-N15 101°; C2 on C4 equatorial; C21 on C4 axial; C10 on C9 equatorial; C2 on C4 axial; C5 on C4 equatorial; C8 on C9 axial; S12 on C11 equatorial | 0.00
- 2: H22-N1-C2-O3 -171°; N1-C2-C4-C5 90°; C10-C11-S12-C13 58°; C11-S12-C13-C14 72°; S12-C13-C14-N15 56°; C2 on C4 equatorial; C21 on C4 axial; C10 on C9 equatorial; C2 on C4 axial; C5 on C4 equatorial; C8 on C9 axial; S12 on C11 equatorial | 1.01
- 3: H22-N1-C2-O3 -175°; N1-C2-C4-C5 -79°; C10-C11-S12-C13 60°; C11-S12-C13-C14 -93°; S12-C13-C14-N15 112°; C2 on C4 equatorial; C21 on C4 axial; C10 on C9 equatorial; C2 on C4 axial; C5 on C4 equatorial; C8 on C9 axial; S12 on C11 equatorial | 1.11
- 4: H22-N1-C2-O3 167°; N1-C2-C4-C5 74°; C10-C11-S12-C13 -64°; C11-S12-C13-C14 -51°; S12-C13-C14-N15 -54°; C2 on C4 equatorial; C21 on C4 axial; C10 on C9 equatorial; C2 on C4 axial; C5 on C4 equatorial; C8 on C9 axial; S12 on C11 equatorial | 1.24
- 5: H22-N1-C2-O3 167°; N1-C2-C4-C5 72°; C10-C11-S12-C13 -174°; C11-S12-C13-C14 150°; S12-C13-C14-N15 98°; C2 on C4 equatorial; C21 on C4 axial; C10 on C9 equatorial; C2 on C4 axial; C5 on C4 equatorial; C8 on C9 axial; S12 on C11 equatorial | 2.13

NC(=O)[C@@]12CCOC[C@@H]1C[C@H](SCc1nsnc1Cl)CC2:

- 1: H22-N1-C2-O3 169°; N1-C2-C4-C5 70°; C10-C11-S12-C13 166°; C11-S12-C13-C14 -62°; S12-C13-C14-N15 100°; C2 on C4 equatorial; C21 on C4 axial; C10 on C9 equatorial; C2 on C4 axial; C5 on C4 equatorial; C8 on C9 axial; S12 on C11 axial | 0.00
- 2: H22-N1-C2-O3 168°; N1-C2-C4-C5 69°; C10-C11-S12-C13 166°; C11-S12-C13-C14 94°; S12-C13-C14-N15 -110°; C2 on C4 equatorial; C21 on C4 axial; C10 on C9 equatorial; C2 on C4 axial; C5 on C4 equatorial; C8 on C9 axial; S12 on C11 axial | 0.77
- 3: H22-N1-C2-O3 10°; N1-C2-C4-C5 70°; C10-C11-S12-C13 72°; C11-S12-C13-C14 70°; S12-C13-C14-N15 76°; C2 on C4 equatorial; C21 on C4 axial; C10 on C9 equatorial; C2 on C4 axial; C5 on C4 equatorial; C8 on C9 axial; S12 on C11 axial | 1.78
- 4: H22-N1-C2-O3 10°; N1-C2-C4-C5 69°; C10-C11-S12-C13 172°; C11-S12-C13-C14 83°; S12-C13-C14-N15 44°; C2 on C4 equatorial; C21 on C4 axial; C10 on C9 equatorial; C2 on C4 axial; C5 on C4 equatorial; C8 on C9 axial; S12 on C11 axial | 2.20
- 5: H22-N1-C2-O3 5°; N1-C2-C4-C5 88°; C10-C11-S12-C13 65°; C11-S12-C13-C14 53°; S12-C13-C14-N15 -99° | 2.69

NC(=O)[C@@]12CCOC[C@H]1C[C@@H](SCc1nsnc1Cl)CC2:

- 1: H22-N1-C2-O3 -4°; N1-C2-C4-C5 63°; C10-C11-S12-C13 -62°; C11-S12-C13-C14 -62°; S12-C13-C14-N15 99°; C2 on C4 axial; C21 on C4 equatorial; C10 on C9 equatorial; C2 on C4 axial; C5 on C4 equatorial; C8 on C9 equatorial; S12 on C11 equatorial | 0.00
- 2: H22-N1-C2-O3 3°; N1-C2-C4-C5 65°; C10-C11-S12-C13 -74°; C11-S12-C13-C14 -70°; S12-C13-C14-N15 -77°; C2 on C4 axial; C21 on C4 equatorial; C10 on C9 equatorial; C2 on C4 axial; C5 on C4 equatorial; C8 on C9 equatorial; S12 on C11 equatorial | 1.24
- 3: H22-N1-C2-O3 -2°; N1-C2-C4-C5 56°; C10-C11-S12-C13 56°; C11-S12-C13-C14 150°; S12-C13-C14-N15 96°; C2 on C4 axial; C21 on C4 equatorial; C10 on C9 equatorial; C2 on C4 axial; C5 on C4 equatorial; C8 on C9 equatorial; S12 on C11 equatorial | 1.64
- 4: H22-N1-C2-O3 -177°; N1-C2-C4-C5 57°; C10-C11-S12-C13 69°; C11-S12-C13-C14 -152°; S12-C13-C14-N15 -97°; C2 on C4 axial; C21 on C4 equatorial; C10 on C9 equatorial; C2 on C4 axial; C5 on C4 equatorial; C8 on C9 equatorial; S12 on C11 equatorial | 1.72
- 5: H22-N1-C2-O3 -5°; N1-C2-C4-C5 66°; C10-C11-S12-C13 46°; C11-S12-C13-C14 63°; S12-C13-C14-N15 45°; C2 on C4 axial; C21 on C4 equatorial; C10 on C9 equatorial; C2 on C4 axial; C5 on C4 equatorial; C8 on C9 equatorial; S12 on C11 equatorial | 1.85

NC(=O)[C@@]12CCOC[C@H]1C[C@H](SCc1nsnc1Cl)CC2:

- 1: H22-N1-C2-O3 -170°; N1-C2-C4-C5 -59°; C10-C11-S12-C13 63°; C11-S12-C13-C14 59°; S12-C13-C14-N15 -101°; hydrogen bond N1-H···O7 1.93 Å | 0.00
- 2: H22-N1-C2-O3 -7°; N1-C2-C4-C5 -60°; C10-C11-S12-C13 75°; C11-S12-C13-C14 68°; S12-C13-C14-N15 76°; hydrogen bond N1-H···O7 1.94 Å | 1.30
- 3: H22-N1-C2-O3 -170°; N1-C2-C4-C5 57°; C10-C11-S12-C13 168°; C11-S12-C13-C14 -60°; S12-C13-C14-N15 98° | 1.78
- 4: H22-N1-C2-O3 159°; N1-C2-C4-C5 33°; C10-C11-S12-C13 178°; C11-S12-C13-C14 -60°; S12-C13-C14-N15 99° | 2.38
- 5: H22-N1-C2-O3 -170°; N1-C2-C4-C5 53°; C10-C11-S12-C13 -48°; C11-S12-C13-C14 -56°; S12-C13-C14-N15 108° | 3.56

COCNC(=O)CC(N)=O:

- 1: C1-O2-C3-N4 -71°; O2-C3-N4-C5 101°; C3-N4-C5-O6 3°; N4-C5-C7-C8 126°; C5-C7-C8-N9 43°; hydrogen bond N9-H···O6 2.02 Å | 0.00
- 2: C1-O2-C3-N4 71°; O2-C3-N4-C5 -102°; C3-N4-C5-O6 -2°; N4-C5-C7-C8 125°; C5-C7-C8-N9 46°; hydrogen bond N9-H···O6 2.03 Å | 0.08
- 3: C1-O2-C3-N4 177°; O2-C3-N4-C5 -91°; C3-N4-C5-O6 -10°; N4-C5-C7-C8 129°; C5-C7-C8-N9 43°; hydrogen bond N9-H···O6 2.01 Å | 1.70
- 4: C1-O2-C3-N4 -176°; O2-C3-N4-C5 87°; C3-N4-C5-O6 10°; N4-C5-C7-C8 45°; C5-C7-C8-N9 122°; hydrogen bond N4-H···O10 2.02 Å | 1.97
- 5: C1-O2-C3-N4 -67°; O2-C3-N4-C5 -72°; C3-N4-C5-O6 175°; N4-C5-C7-C8 170°; C5-C7-C8-N9 16°; hydrogen bond N9-H···O6 1.90 Å | 2.95

C=NOC(=O)CBr:

- 1: C1-N2-O3-C4 -176°; N2-O3-C4-O5 -175°; O3-C4-C6-Br7 76° | 0.00
- 2: C1-N2-O3-C4 -173°; N2-O3-C4-O5 -2°; O3-C4-C6-Br7 -74° | 0.11
- 3: C1-N2-O3-C4 -179°; N2-O3-C4-O5 179°; O3-C4-C6-Br7 -179° | 0.50
- 4: C1-N2-O3-C4 180°; N2-O3-C4-O5 0°; O3-C4-C6-Br7 -179° | 0.86